Enthalpies of isomers (calculated, isolated molecules, 298.15 K, ±2 kJ/mol)

C11H10N2O:

| isomer | enthalpy above the lowest of these (kJ/mol) |
| --- | --- |
| CC(=O)Nc1cc2ccccc2cn1 | 0.0 |
| CC(=O)Nc1ccc2ncccc2c1 | 19.8 |
| CC(=O)Nc1ccc2cnccc2c1 | 23.7 |
| CC(=O)Nc1ccc2ccncc2c1 | 26.0 |
| O=C(Nc1ccccc1)c1ccc[nH]1 | 44.4 |
| O=C(Cc1ccccc1)n1ccnc1 | 88.3 |
| c1cc2nc3c(cc2cn1)OCCC3 | 95.4 |
| O[C@@H](c1ccccc1)c1ncccn1 | 106.8 |
| c1ccc(COc2ccncn2)cc1 | 114.5 |
| c1ccc(COc2ncccn2)cc1 | 117.2 |
| C#CNc1cccc(C(N)=O)c1C=C | 276.3 |
| C=Cc1ncc(NO)c2ccccc12 | 283.3 |

C16H14N8:

| isomer | enthalpy above the lowest of these (kJ/mol) |
| --- | --- |
| Nc1ccccc1C[C@@H]1Cc2cc(/N=N/c3cnncn3)nnc21 | 0.0 |
| Nc1ccccc1C[C@@H]1Cc2cc(/N=N\c3cnncn3)nnc21 | 25.3 |